A distorted molecule, calculated positions (nm), relaxed positions (nm), forces (kJ/mol/nm, ±9) and work on the way back, half of force times distance (kJ/mol). Atoms in the order of the SMILES, hydrogens last

**CO[C@@](O)(CNC(C)=O)c1ccc(C)cc1**

C1: at (-0.0155, -0.0662, 0.2581); relaxed (-0.0155, -0.0662, 0.2581); force (15, 8, -17); work (0.0)
O2: at (0.0034, -0.1245, 0.1300); relaxed (0.0034, -0.1245, 0.1300); force (42, 34, 66); work (0.0)
C3: at (0.0537, -0.0344, 0.0332); relaxed (0.0537, -0.0344, 0.0332); force (-909, -298, -537); work (0.0)
O4: at (0.1725, 0.0254, 0.0748); relaxed (0.1725, 0.0254, 0.0748); force (-170, -349, -454); work (0.0)
C5: at (0.0628, -0.1238, -0.0969); relaxed (0.0745, -0.1208, -0.0920); force (9032, 2583, 3155); work (64.4)
N6: at (0.1459, -0.2446, -0.0680); relaxed (0.1459, -0.2446, -0.0680); force (-1382, 13, -387); work (0.0)
C7: at (0.2790, -0.2494, -0.0466); relaxed (0.2790, -0.2494, -0.0466); force (-279, 313, -94); work (0.0)
C8: at (0.3389, -0.3858, -0.0259); relaxed (0.3389, -0.3858, -0.0259); force (-42, -15, 6); work (0.0)
O9: at (0.3485, -0.1482, -0.0453); relaxed (0.3485, -0.1482, -0.0453); force (103, 79, -17); work (0.0)
C10: at (-0.0475, 0.0746, 0.0022); relaxed (-0.0475, 0.0746, 0.0022); force (9, 108, 120); work (0.0)
C11: at (-0.1832, 0.0431, -0.0066); relaxed (-0.1832, 0.0431, -0.0066); force (23, 35, -10); work (0.0)
C12: at (-0.2762, 0.1407, -0.0392); relaxed (-0.2762, 0.1407, -0.0392); force (-31, -13, -10); work (0.0)
C13: at (-0.2367, 0.2722, -0.0643); relaxed (-0.2367, 0.2722, -0.0643); force (6, -1, -2); work (0.0)
C14: at (-0.3383, 0.3779, -0.0971); relaxed (-0.3383, 0.3779, -0.0971); force (1, 1, 22); work (0.0)
C15: at (-0.1012, 0.3027, -0.0558); relaxed (-0.1012, 0.3027, -0.0558); force (8, 1, -14); work (0.0)
C16: at (-0.0072, 0.2052, -0.0230); relaxed (-0.0072, 0.2052, -0.0230); force (-11, 12, 12); work (0.0)
H17: at (-0.0902, 0.0133, 0.2547); relaxed (-0.0902, 0.0133, 0.2547); force (-4, 1, 8); work (0.0)
H18: at (-0.0504, -0.1460, 0.3229); relaxed (-0.0504, -0.1460, 0.3229); force (-13, -20, 20); work (0.0)
H19: at (0.0781, -0.0259, 0.2963); relaxed (0.0781, -0.0259, 0.2963); force (6, 2, 5); work (0.0)
H20: at (0.2473, -0.0262, 0.0399); relaxed (0.2473, -0.0262, 0.0399); force (53, -54, -20); work (0.0)
H21: at (-0.0227, -0.1464, -0.1333); relaxed (-0.0227, -0.1464, -0.1333); force (-5415, -1579, -2269); work (0.0)
H22: at (0.1292, -0.0617, -0.1654); relaxed (0.1292, -0.0617, -0.1654); force (-1179, -667, 371); work (0.0)
H23: at (0.0921, -0.3269, -0.0486); relaxed (0.0921, -0.3269, -0.0486); force (169, -188, 28); work (0.0)
H24: at (0.2650, -0.4655, -0.0274); relaxed (0.2650, -0.4655, -0.0274); force (3, -3, 3); work (0.0)
H25: at (0.3916, -0.3864, 0.0691); relaxed (0.3916, -0.3864, 0.0691); force (8, 1, 15); work (0.0)
H26: at (0.4120, -0.4031, -0.1046); relaxed (0.4120, -0.4031, -0.1046); force (-11, 11, 3); work (0.0)
H27: at (-0.2156, -0.0581, 0.0138); relaxed (-0.2156, -0.0581, 0.0138); force (-12, -22, 13); work (0.0)
H28: at (-0.3812, 0.1146, -0.0452); relaxed (-0.3812, 0.1146, -0.0452); force (12, 6, 1); work (0.0)
H29: at (-0.4120, 0.3409, -0.1682); relaxed (-0.4120, 0.3409, -0.1682); force (-8, -5, -10); work (0.0)
H30: at (-0.2908, 0.4660, -0.1398); relaxed (-0.2908, 0.4660, -0.1398); force (1, 5, -4); work (0.0)
H31: at (-0.3920, 0.4091, -0.0074); relaxed (-0.3920, 0.4091, -0.0074); force (-3, 3, -3); work (0.0)
H32: at (-0.0683, 0.4040, -0.0752); relaxed (-0.0683, 0.4040, -0.0752); force (2, -3, 3); work (0.0)
H33: at (0.0976, 0.2301, -0.0158); relaxed (0.0976, 0.2301, -0.0158); force (-21, 1, -5); work (0.0)

Sum of the work: 64.4 kJ/mol. Energy above the relaxed shape: 59.3 kJ/mol